## Interaction energies, calculated (gas phase, molecules kept rigid in the shapes that they have in contact, zero with the same shapes far apart, ±0.4 kJ/mol)

### CN(C=O)C[SiH3] and CSC, N···S

| distance (Å) | energy (kJ/mol) |
| --- | --- |
| 2.93 | -11 |
| 3.13 | -20 |
| 3.33 | -22 |
| 3.53 | -21 |
| 3.73 | -19 |
| 4.03 | -15 |
| 4.33 | -11 |
| 4.83 | -7 |
| 5.33 | -5 |
| 6.33 | -2 |
| 7.33 | -1 |
| 9.33 | -1 |

### COCC(N)=O and C1CCOC1, H···O

| distance (Å) | energy (kJ/mol) |
| --- | --- |
| 1.56 | -9 |
| 1.76 | -27 |
| 1.96 | -31 |
| 2.16 | -29 |
| 2.36 | -25 |
| 2.66 | -18 |
| 2.96 | -13 |
| 3.46 | -7 |
| 3.96 | -4 |
| 4.96 | -2 |
| 5.96 | -1 |
| 7.96 | 0 |

### O=C[SiH3] and Br, O···Br

| distance (Å) | energy (kJ/mol) |
| --- | --- |
| 2.87 | -8 |
| 3.07 | -21 |
| 3.27 | -24 |
| 3.47 | -22 |
| 3.67 | -19 |
| 3.97 | -14 |
| 4.27 | -10 |
| 4.77 | -6 |
| 5.27 | -3 |
| 6.27 | -1 |
| 7.27 | -1 |
| 9.27 | 0 |

### Fc1cnc[nH]1 and CC, C···C

| distance (Å) | energy (kJ/mol) |
| --- | --- |
| 3.25 | -2 |
| 3.45 | -7 |
| 3.65 | -8 |
| 3.85 | -8 |
| 4.05 | -7 |
| 4.35 | -5 |
| 4.65 | -4 |
| 5.15 | -2 |
| 5.65 | -1 |
| 6.65 | 0 |
| 7.65 | 0 |
| 9.65 | 0 |

### CSNC(=O)O and CC#N, H···N

| distance (Å) | energy (kJ/mol) |
| --- | --- |
| 1.54 | -15 |
| 1.74 | -36 |
| 1.94 | -41 |
| 2.14 | -39 |
| 2.34 | -34 |
| 2.64 | -26 |
| 2.94 | -20 |
| 3.44 | -12 |
| 3.94 | -8 |
| 4.94 | -4 |
| 5.94 | -2 |
| 7.94 | -1 |

### S and C=O, S···O

| distance (Å) | energy (kJ/mol) |
| --- | --- |
| 3.08 | -5 |
| 3.28 | -11 |
| 3.48 | -13 |
| 3.68 | -12 |
| 3.88 | -11 |
| 4.18 | -8 |
| 4.48 | -6 |
| 4.98 | -3 |
| 5.48 | -2 |
| 6.48 | -1 |
| 7.48 | 0 |
| 9.48 | 0 |